## Reaction enthalpies from bond strengths (calculated, isolated molecules, 298.15 K, bond dissociation enthalpies in kJ/mol, machine-learned potential, ±2 kJ/mol)

c1ccc(CCNc2ccccc2)cc1 + CCl (chloromethane) -> C (methane) + ClC(CNc1ccccc1)c1ccccc1
Broken: H-C in c1ccc(CCNc2ccccc2)cc1 377.1, C-Cl in CCl (chloromethane) 349.7
Formed: H-C in C (methane) 438.0, C-Cl in ClC(CNc1ccccc1)c1ccccc1 314.0
ΔH = 726.8 - 752.0 = -25.2 kJ/mol

CCOC=O + C (methane) -> CCC (propane) + O=CO (formic acid)
Broken: C-O in CCOC=O 385.3, C-H in C (methane) 438.0
Formed: C-C in CCC (propane) 372.4, O-H in O=CO (formic acid) 468.6
ΔH = 823.3 - 841.0 = -17.7 kJ/mol